Computed isomers (gas phase, 298.15 K)

**C12H21F3N2O2S (±1.3 kJ/mol)**

isomer: ΔH relative to the lowest isomer listed (kJ/mol)
- CS(=O)(=O)[C@H]1CCC[C@@H]2CNCN(C(F)(F)F)C[C@H]2C1: 2.4
- CS(=O)(=O)[C@H]1CCC[C@H]2CNCN(C(F)(F)F)C[C@H]2C1: 0.7
- CS(=O)(=O)[C@H]1CCC[C@@H]2CNCN(C(F)(F)F)C[C@@H]2C1: 6.8
- CS(=O)(=O)[C@H]1CCC[C@H]2CNCN(C(F)(F)F)C[C@@H]2C1: 0.0

**C2H4BrN (±0.9 kJ/mol)**

- C=NCBr: 35.7
- N=CCBr: 0.0

**C15H22N4S (±4 kJ/mol)**

- C=CN1CCC[C@H]2C[C@H](Sc3cnccn3)N(C)C[C@@H]21: 0.0
- c1cc(/N=N/[C@H]2C[C@H]3CCC[C@@H]3[C@H]3SCNC[C@@H]32)c[nH]1: 0.7
- C=Cc1cnsc1/N=N/[C@H]1C[C@@H](C=C)CN[C@@H]1C(C)C: 127.8
- C#C[C@H]1CCS[C@]1(C)N(C)CCCCc1cncnn1: 202.2

**C13H16O (±1 kJ/mol)**

- CC(C)[C@H](C=O)/C=C\c1ccccc1: 4.5
- CC(C)[C@H](C=O)/C=C/c1ccccc1: 0.0

**C6H9NO5S (±1 kJ/mol)**

- CS(=O)(=O)CC(=O)/C=C\C[N+](=O)[O-]: 2.4
- CS(=O)(=O)CC(=O)/C=C/C[N+](=O)[O-]: 0.0

**C10H13NO2 (±1 kJ/mol)**

- O=[N+]([O-])/C=C/C=C/C=C/C1CCC1: 0.0
- O=[N+]([O-])/C=C/C=C/C=C\C1CCC1: 5.7
- O=[N+]([O-])/C=C/C=C\C=C\C1CCC1: 6.0
- O=[N+]([O-])/C=C/C=C\C=C/C1CCC1: 13.1

**C8H6N6O (±3 kJ/mol)**

- O=C(Nc1ccnnc1)c1nccnn1: 145.1
- O=C(Nc1ncncn1)c1cccnn1: 0.0
- O=C(Nc1cncnc1)c1nccnn1: 64.4

**C18H25N2OP (±1.3 kJ/mol)**

- C[C@H]1NC[C@@]([C@@H](C)c2ccc3ccccc3n2)(P(C)C)CO1: 13.3
- C[C@H]1NC[C@]([C@@H](C)c2ccc3ccccc3n2)(P(C)C)CO1: 0.0
- C[C@H]1NC[C@@]([C@H](C)c2ccc3ccccc3n2)(P(C)C)CO1: 22.4
- C[C@H]1NC[C@]([C@H](C)c2ccc3ccccc3n2)(P(C)C)CO1: 20.0